## Geometry (calculated, gas phase, Å, at the energy minimum)

30
C10H18N2
C 0.565 -0.953 -1.603
H 2.226 -1.368 0.611
H 2.667 0.945 0.036
C -2.221 -0.226 0.926
H 2.415 -1.768 -2.395
N 2.385 0.319 -0.708
H -1.775 -0.814 1.745
H -0.297 -2.073 0.052
H -3.243 1.143 2.043
H 0.273 -0.848 -2.646
C -0.315 1.989 0.702
C -1.233 -0.158 -0.219
C 2.621 -1.085 -0.375
H -0.887 1.363 2.671
H 1.626 -2.839 -1.230
C 0.020 0.596 0.207
C 0.954 0.433 -0.997
H 0.787 1.249 -1.704
H -3.148 -0.716 0.627
N -2.529 1.146 1.328
H 0.570 2.505 1.082
C -0.641 -1.445 -0.776
H -1.677 2.856 2.144
H -0.725 2.584 -0.118
H -1.707 0.402 -1.034
C -1.355 1.869 1.811
H 3.686 -1.309 -0.388
H -1.340 -2.033 -1.370
C 1.840 -1.798 -1.471
H 0.458 0.032 1.044
SMILES: C1C[C@H]2[C@H](CN1)C[C@@H]1CCN[C@@H]12